Electron affinities of radicals, computed (gas phase, 298.15 K, machine-learned potential, ±0.5 kcal/mol)

radical,anion,electron affinity (kcal/mol)
[NH]Cc1cc(N)no1,[NH-]Cc1cc(N)no1,28.6
[NH]Cc1cc(CO)on1,[NH-]Cc1cc(CO)on1,29.6
[NH]Cc1ccno1,[NH-]Cc1ccno1,29.8
[NH]Cc1cc(C(N)=O)on1,[NH-]Cc1cc(C(N)=O)on1,32.4
[NH]Cc1cc(CC(=O)O)on1,[NH-]Cc1cc(CC(=O)O)on1,34.5
[NH]Cc1cc([N+](=O)[O-])on1,[NH-]Cc1cc([N+](=O)[O-])on1,41.8
[NH]c1cc(CN)on1,[NH-]c1cc(CN)on1,46.0
NCc1cc(C[O])on1,NCc1cc(C[O-])on1,58.1
NCc1cc([CH]C(=O)O)on1,NCc1cc([CH-]C(=O)O)on1,58.2
[NH]C(=O)c1cc(CN)no1,[NH-]C(=O)c1cc(CN)no1,79.4
NCc1cc(CC([O])=O)on1,NCc1cc(CC(=O)[O-])on1,91.2